Distorted molecules, calculated positions (Å) and forces (eV/Å, ±0.009). Atoms in the order of the SMILES, hydrogens last

**C[S@@](=O)[C@@H](O)CC(=O)CF**

Energy above the relaxed shape: 7.125 eV

atom x y z Fx Fy Fz
C1 -1.003 1.522 -2.577 -2.468 1.058 2.357
S2 -0.605 0.091 -1.662 3.691 -0.321 -0.310
O3 0.770 -0.382 -2.189 -1.920 0.094 0.454
C4 -0.043 1.049 -0.187 -7.577 -8.551 5.494
O5 -1.327 1.496 0.453 2.887 2.004 -1.863
C6 0.699 -0.075 0.918 4.850 9.461 -7.114
C7 -0.187 -1.001 1.332 31.518 -0.503 6.100
O8 -1.170 -1.143 1.177 -31.051 -5.163 -3.916
C9 1.014 -2.137 2.025 -5.742 -3.386 -1.196
F10 2.287 -1.784 2.113 0.613 0.501 0.165
H11 -1.366 1.313 -3.506 -0.818 -1.132 -2.604
H12 -0.279 2.264 -2.682 1.675 0.841 0.233
H13 -1.886 1.972 -2.043 0.805 -0.294 -0.271
H14 0.487 1.736 -0.491 5.442 7.103 -2.754
H15 -1.508 0.654 0.765 -1.852 -1.982 1.356
H16 1.576 -0.253 0.111 -1.840 -1.182 2.179
H17 1.214 0.619 1.613 -0.619 -0.898 0.230
H18 0.823 -3.106 1.247 0.883 2.432 2.148
H19 0.461 -2.371 2.993 1.525 -0.083 -0.688

Bond to hydrogen, length, relaxed length, force on H away from its neighbour:
C1–H11 1.019 1.087 2.897
C1–H12 1.042 1.088 1.739
C1–H13 1.126 1.088 -0.877
C4–H14 0.919 1.090 9.355
O5–H15 0.916 0.966 2.650
C6–H16 1.205 1.091 -2.624
C6–H17 1.109 1.092 -0.705
C9–H18 1.257 1.091 -3.338
C9–H19 1.139 1.088 -1.308

**C=CCC(=N)COc1ccccc1**

Energy above the relaxed shape: 2.089 eV

atom x y z Fx Fy Fz
C1 0.062 2.212 2.858 -0.501 -0.435 -0.775
C2 0.273 2.437 1.526 -0.167 0.115 4.170
C3 1.605 2.356 0.937 -0.123 -3.666 -1.373
C4 1.520 1.255 -0.181 1.161 -0.417 1.885
N5 1.306 1.536 -1.370 -0.871 -0.434 -2.731
C6 1.754 -0.186 0.286 -4.731 0.334 0.341
O7 1.297 -1.080 -0.761 3.054 0.296 0.995
C8 0.024 -1.439 -0.889 -2.436 1.323 0.539
C9 -1.077 -0.711 -0.234 0.235 -8.522 -7.132
C10 -2.368 -1.194 -0.593 3.300 2.840 2.953
C11 -2.537 -2.228 -1.392 -2.503 -1.750 -2.856
C12 -1.501 -2.853 -2.063 0.931 -0.396 -0.063
C13 -0.179 -2.475 -1.835 -4.603 2.651 2.949
H14 0.835 1.821 3.481 0.816 -0.091 0.130
H15 -0.876 2.247 3.439 0.211 0.339 -1.030
H16 -0.529 2.854 1.007 -1.011 0.417 -1.298
H17 1.879 3.210 0.444 0.730 2.244 -1.027
H18 2.388 2.000 1.596 -0.060 0.314 0.566
H19 1.208 0.657 -1.986 0.382 1.549 1.294
H20 1.070 -0.342 1.193 0.950 0.098 -0.967
H21 2.733 -0.350 0.616 1.561 -0.639 -0.177
H22 -0.893 -0.013 0.364 1.189 5.768 4.858
H23 -3.079 -0.673 -0.041 -1.944 0.423 0.259
H24 -3.572 -2.433 -1.726 0.675 -0.321 0.464
H25 -1.730 -3.669 -2.736 0.085 0.084 -0.034
H26 0.599 -2.950 -2.195 3.665 -2.125 -1.942

Bond to hydrogen, length, relaxed length, force on H away from its neighbour:
C1–H14 1.067 1.083 0.700
C1–H15 1.104 1.080 -0.711
C2–H16 1.042 1.084 1.591
C3–H17 1.023 1.090 2.563
C3–H18 1.084 1.091 0.198
N5–H19 1.078 1.020 -2.038
C6–H20 1.147 1.093 -1.345
C6–H21 1.046 1.091 1.505
C9–H22 0.937 1.080 7.628
C10–H23 1.040 1.081 1.678
C11–H24 1.107 1.080 -0.712
C12–H25 1.082 1.081 -0.060
C13–H26 0.980 1.081 4.653